Tautomers, computed (isolated molecules, 298.15 K, ±0.4 kcal/mol)

tautomer A: tautomer B, ΔH (A to B) (kcal/mol), ΔG (A to B) (kcal/mol), B at equilibrium (%)
C#CCC(C)(C)C(=N)O: C#CCC(C)(C)C(N)=O, -11.2, -11.4, >99
O=CCc1ccncc1: OC=Cc1ccncc1, 4.9, 5.7, <1
O=CC=C1C=CNC=C1: OC=Cc1ccncc1, -4.6, -4.6, >99
C#CCNC=C(C)O: C#CCNCC(C)=O, -6.5, -7.1, >99
C#CCNCC(=C)O: C#CCNCC(C)=O, -9.7, -10.8, >99